Interaction energies (calculated, gas phase, molecules kept rigid in the shapes that they have in contact, zero with the same shapes far apart, from a machine-learned potential, ±0.1 kcal/mol):

hydronium ([OH3+]) and hydrogen cyanide (C#N), H···N

distance (Å),energy (kcal/mol)
0.97,-8.2
1.17,-36.7
1.37,-42.1
1.57,-39.5
1.77,-34.5
2.07,-26.9
2.37,-20.8
2.87,-14.2
3.37,-10.4
4.37,-6.4
5.37,-4.4
7.37,-2.5

C/C([SiH3])=N/O and benzonitrile (N#Cc1ccccc1), H···N

distance (Å),energy (kcal/mol)
1.58,-3.0
1.78,-6.8
1.98,-7.6
2.18,-7.2
2.38,-6.3
2.68,-4.8
2.98,-3.6
3.48,-2.2
3.98,-1.4
4.98,-0.6
5.98,-0.3
7.98,-0.1

O=C(S)C1CC1 and thiophene (c1ccsc1), S···S

distance (Å),energy (kcal/mol)
3.59,-2.5
3.79,-3.9
3.99,-4.2
4.19,-4.0
4.39,-3.6
4.69,-2.8
4.99,-2.2
5.49,-1.4
5.99,-0.9
6.99,-0.4
7.99,-0.2
9.99,-0.1

hydrogen cyanide (C#N) and ethylene oxide (C1CO1), H···O

distance (Å),energy (kcal/mol)
1.59,-1.9
1.79,-5.0
1.99,-5.7
2.19,-5.3
2.39,-4.6
2.69,-3.5
2.99,-2.6
3.49,-1.7
3.99,-1.1
4.99,-0.5
5.99,-0.3
7.99,-0.1

CCCCCl and methanol (CO), Cl···H

distance (Å),energy (kcal/mol)
2.05,-2.0
2.25,-4.3
2.45,-4.8
2.65,-4.5
2.85,-4.0
3.15,-3.1
3.45,-2.4
3.95,-1.5
4.45,-1.0
5.45,-0.5
6.45,-0.2
8.45,-0.1

ClC[C@@H]1CN1 and hydrogen fluoride (F), N···H

distance (Å),energy (kcal/mol)
1.26,-2.2
1.46,-11.7
1.66,-13.7
1.86,-12.7
2.06,-10.8
2.36,-7.9
2.66,-5.5
3.16,-3.0
3.66,-1.7
4.66,-0.6
5.66,-0.3
7.66,-0.1